Reaction energies, calculated (isolated molecules, 298.15 K, ±3 kJ/mol)

reaction: reaction enthalpy (kJ/mol) | ΔG (kJ/mol) | log10 K
CS(=O)(=O)CNCO ⇌ CS(=O)(=O)CNC=O + [H][H] (hydrogen): 17 | -23 | 4.0
CS(=O)(=O)CNCO + ClCl (chlorine) ⇌ CS(=O)(=O)CNC(O)Cl + Cl (hydrogen chloride): -132 | -130 | 22.7
CS(=O)(=O)CNCO + ClCl (chlorine) ⇌ CS(=O)(=O)C(Cl)NCO + Cl (hydrogen chloride): -110 | -110 | 19.3
CC=C=CC(C)=O + C=CC=C (1,3-butadiene) ⇌ CC=C1CC=CCC1C(C)=O: -199 | -136 | 23.9
CC=C=CC(C)=O + Br (hydrogen bromide) ⇌ CCC(Br)=CC(C)=O: -105 | -58 | 10.1
CC=C=CC(C)=O + O (water) ⇌ CC=C(O)CC(C)=O: -102 | -52 | 9.1
CC=C=CC(C)=O + NO (hydroxylamine) ⇌ CC=C=CC(C)=NO + O (water): -47 | -40 | 6.9
C=Cc1cnc(F)nc1 + [H][H] (hydrogen) ⇌ CCc1cnc(F)nc1: -122 | -86 | 15.0
C=Cc1cnc(F)nc1 + Br (hydrogen bromide) ⇌ CC(Br)c1cnc(F)nc1: -66 | -20 | 3.6
C=Cc1cnc(F)nc1 + C=CC=C (1,3-butadiene) ⇌ Fc1ncc(C2CC=CCC2)cn1: -160 | -98 | 17.2
C=Cc1cnc(F)nc1 + Cl (hydrogen chloride) ⇌ Fc1ncc(CCCl)cn1: -54 | -9 | 1.5